Distorted molecules, computed positions (Å) and forces (kJ/mol/Å, ±0.9). Atoms in the order of the SMILES, hydrogens last

**CCC/N=C\c1ccccc1**

Energy above the relaxed shape: 572.6 kJ/mol

atom  x (Å)   y (Å)   z (Å)   Fx (kJ/mol/Å)  Fy (kJ/mol/Å)  Fz (kJ/mol/Å)
C1    -1.651  0.754   -2.845  587.3          116.7          -41.2
C2    -1.055  -0.649  -2.759  96.4           219.8          -464.3
C3    -0.215  -0.843  -1.618  36.6           -167.3         265.3
N4    0.924   0.010   -1.464  -889.9         -933.9         -1980.9
C5    1.317   0.431   -0.558  1049.0         1085.0         1776.5
C6    0.961   0.263   0.872   -23.2          -288.8         -42.6
C7    0.619   -1.027  1.373   108.6          13.5           -294.8
C8    0.301   -1.114  2.667   -86.2          -119.8         376.5
C9    0.353   -0.014  3.640   -73.2          -633.9         -428.0
C10   0.766   1.026   3.030   -12.0          870.6          942.0
C11   1.044   1.204   1.820   224.4          512.2          -834.6
H12   -2.267  0.821   -2.098  -305.3         70.0           480.8
H13   -2.284  1.031   -3.585  -123.4         21.5           -315.3
H14   -0.829  1.643   -2.722  -177.5         -220.9         -31.1
H15   -0.442  -0.802  -3.700  -52.5          -3.8           85.0
H16   -1.837  -1.341  -2.818  -107.7         -118.6         21.2
H17   0.036   -1.901  -1.536  78.9           -6.4           -48.0
H18   -0.837  -0.813  -0.748  -67.3          63.9           99.3
H19   2.224   1.182   -0.753  -112.3         -84.5          115.1
H20   0.770   -1.888  0.660   -65.2          76.4           118.5
H21   0.012   -2.075  3.104   14.3           10.9           -33.8
H22   0.082   -0.288  4.555   -83.1          -9.1           363.5
H23   0.819   2.142   3.781   0.1            -316.7         -209.0
H24   1.290   2.258   1.426   -16.8          -157.0         80.0

**CC(=O)OC(=O)COC(F)(F)F**

Energy above the relaxed shape: 544.2 kJ/mol

atom  x (Å)   y (Å)   z (Å)   Fx (kJ/mol/Å)  Fy (kJ/mol/Å)  Fz (kJ/mol/Å)
C1    0.070   1.476   2.228   -1279.7        -4.2           -702.2
C2    0.287   1.569   0.698   723.8          -1768.9        2474.4
O3    0.157   2.090   -0.146  -552.6         1602.2         -2301.5
O4    1.398   0.402   0.575   -227.5         -33.0          -254.3
C5    1.429   -0.095  -0.777  491.3          -7.3           261.0
O6    2.583   -0.366  -1.118  -250.3         8.8            -68.1
C7    0.217   -0.312  -1.637  76.0           97.6           -229.0
O8    -0.897  -0.468  -0.854  -362.7         -207.6         29.2
C9    -1.325  -1.842  -0.614  794.0          288.3          13.8
F10   -1.495  -2.551  -1.682  -86.3          -8.0           -6.9
F11   -2.181  -1.842  0.265   -373.9         -20.7          145.0
F12   -0.148  -2.324  0.046   -130.0         -64.6          -111.1
H13   -0.672  2.300   2.378   76.2           -9.1           40.7
H14   -0.592  0.618   2.620   127.8          66.4           -138.2
H15   0.759   1.554   2.788   949.6          109.6          639.8
H16   0.068   0.670   -2.249  25.3           -170.1         88.7
H17   0.383   -1.166  -2.384  -1.0           120.4          119.0